# Tautomers, calculated (gas phase, 298.15 K, ±1.5 kJ/mol)

tautomer A: tautomer B | ΔH (A to B) (kJ/mol) | ΔG (A to B) (kJ/mol) | B at equilibrium (%)
C=C(C)c1ccn[nH]1: CC(C)=C1C=CN=N1 | 74.8 | 73.0 | <1
C=C(C)c1ccn[nH]1: C=C(C)c1cc[nH]n1 | -4.3 | -4.5 | 86